Computed bond dissociation enthalpies of CC(C)CCN (isolated molecules, 298.15 K, from a machine-learned potential, ±1.8 kJ/mol):

{"bond": "C-C", "radicals_formed": "[CH2]C(C)C + [CH2]N", "bond_dissociation_enthalpy_kj_per_mol": 341.2}
{"bond": "C-N", "radicals_formed": "[CH2]CC(C)C + [NH2] (amino radical)", "bond_dissociation_enthalpy_kj_per_mol": 356.2}
{"bond": "C-C", "radicals_formed": "C[CH]C (isopropyl radical) + [CH2]CN", "bond_dissociation_enthalpy_kj_per_mol": 365.2}
{"bond": "C-C", "radicals_formed": "[CH3] (methyl radical) + C[CH]CCN", "bond_dissociation_enthalpy_kj_per_mol": 366.5}
{"bond": "C-H", "radicals_formed": "CC(C)C[CH]N + [H] (hydrogen atom)", "bond_dissociation_enthalpy_kj_per_mol": 382.4}
{"bond": "C-H", "radicals_formed": "C[C](C)CCN + [H] (hydrogen atom)", "bond_dissociation_enthalpy_kj_per_mol": 403.9}
{"bond": "N-H", "radicals_formed": "CC(C)CC[NH] + [H] (hydrogen atom)", "bond_dissociation_enthalpy_kj_per_mol": 415.3}
{"bond": "C-H", "radicals_formed": "CC(C)[CH]CN + [H] (hydrogen atom)", "bond_dissociation_enthalpy_kj_per_mol": 415.9}
{"bond": "C-H", "radicals_formed": "[CH2]C(C)CCN + [H] (hydrogen atom)", "bond_dissociation_enthalpy_kj_per_mol": 425.5}